**Conformers (computed, isolated molecules, atoms numbered as in the SMILES, hydrogens last, machine-learned potential, ±0.004 eV)**

**C=C(C)CC(=O)C[C@H](O)CO**

| conformer | shape | ΔE (eV) |
| --- | --- | --- |
| 1 | C1-C2-C4-C5 108°; C2-C4-C5-O6 98°; C4-C5-C7-C8 155°; C5-C7-C8-O9 58°; C7-C8-O9-H22 -50°; hydrogen bond O9-H···O6 1.98 Å; hydrogen bond O11-H···O9 2.25 Å | 0.000 |
| 2 | C1-C2-C4-C5 -113°; C2-C4-C5-O6 5°; C4-C5-C7-C8 123°; C5-C7-C8-O9 54°; C7-C8-O9-H22 -21°; hydrogen bond O9-H···O6 1.91 Å | 0.002 |
| 3 | C1-C2-C4-C5 67°; C2-C4-C5-O6 -108°; C4-C5-C7-C8 -169°; C5-C7-C8-O9 -58°; C7-C8-O9-H22 57°; hydrogen bond O9-H···O6 2.00 Å | 0.010 |
| 4 | C1-C2-C4-C5 -119°; C2-C4-C5-O6 -116°; C4-C5-C7-C8 170°; C5-C7-C8-O9 55°; C7-C8-O9-H22 -54°; hydrogen bond O9-H···O6 1.99 Å; hydrogen bond O11-H···O9 2.25 Å | 0.027 |
| 5 | C1-C2-C4-C5 -116°; C2-C4-C5-O6 63°; C4-C5-C7-C8 -180°; C5-C7-C8-O9 -60°; C7-C8-O9-H22 68°; hydrogen bond O9-H···O6 2.12 Å; hydrogen bond O11-H···O9 2.26 Å | 0.033 |

**C=C(C)CC(=O)C[C@H](O)N(C)C**

| conformer | shape | ΔE (eV) |
| --- | --- | --- |
| 1 | C1-C2-C4-C5 -107°; C2-C4-C5-O6 -91°; C4-C5-C7-C8 -163°; C5-C7-C8-O9 -64°; C7-C8-O9-H23 61°; hydrogen bond O9-H···O6 2.05 Å | 0.000 |
| 2 | C1-C2-C4-C5 -113°; C2-C4-C5-O6 10°; C4-C5-C7-C8 -164°; C5-C7-C8-O9 -66°; C7-C8-O9-H23 62°; hydrogen bond O9-H···O6 2.07 Å | 0.024 |
| 3 | C1-C2-C4-C5 -121°; C2-C4-C5-O6 -130°; C4-C5-C7-C8 113°; C5-C7-C8-O9 65°; C7-C8-O9-H23 -41°; hydrogen bond O9-H···O6 1.98 Å | 0.052 |
| 4 | C1-C2-C4-C5 -81°; C2-C4-C5-O6 117°; C4-C5-C7-C8 -169°; C5-C7-C8-O9 -65°; C7-C8-O9-H23 63°; hydrogen bond O9-H···O6 2.08 Å | 0.070 |
| 5 | C1-C2-C4-C5 -112°; C2-C4-C5-O6 5°; C4-C5-C7-C8 118°; C5-C7-C8-O9 65°; C7-C8-O9-H23 -41°; hydrogen bond O9-H···O6 1.95 Å | 0.070 |

**C=C(C)CC(=O)C[C@H](O)P(C)C**

| conformer | shape | ΔE (eV) |
| --- | --- | --- |
| 1 | C1-C2-C4-C5 -110°; C2-C4-C5-O6 -96°; C4-C5-C7-C8 -167°; C5-C7-C8-O9 -62°; C7-C8-O9-H23 61°; hydrogen bond O9-H···O6 2.05 Å | 0.000 |
| 2 | C1-C2-C4-C5 -114°; C2-C4-C5-O6 10°; C4-C5-C7-C8 -170°; C5-C7-C8-O9 -62°; C7-C8-O9-H23 63°; hydrogen bond O9-H···O6 2.06 Å | 0.024 |
| 3 | C1-C2-C4-C5 14°; C2-C4-C5-O6 -98°; C4-C5-C7-C8 -166°; C5-C7-C8-O9 -62°; C7-C8-O9-H23 60°; hydrogen bond O9-H···O6 2.04 Å | 0.042 |
| 4 | C1-C2-C4-C5 -118°; C2-C4-C5-O6 -126°; C4-C5-C7-C8 122°; C5-C7-C8-O9 62°; C7-C8-O9-H23 -38°; hydrogen bond O9-H···O6 1.96 Å | 0.073 |
| 5 | C1-C2-C4-C5 -117°; C2-C4-C5-O6 -121°; C4-C5-C7-C8 139°; C5-C7-C8-O9 60°; C7-C8-O9-H23 -43°; hydrogen bond O9-H···O6 1.95 Å | 0.077 |

**C=C(C)CC(=O)C[C@H](O)[SiH3]**

| conformer | shape | ΔE (eV) |
| --- | --- | --- |
| 1 | C1-C2-C4-C5 -111°; C2-C4-C5-O6 -100°; C4-C5-C7-C8 -171°; C5-C7-C8-O9 -62°; C7-C8-O9-H21 64°; hydrogen bond O9-H···O6 2.11 Å | 0.000 |
| 2 | C1-C2-C4-C5 112°; C2-C4-C5-O6 96°; C4-C5-C7-C8 175°; C5-C7-C8-O9 -59°; C7-C8-O9-H21 67°; hydrogen bond O9-H···O6 2.14 Å | 0.005 |
| 3 | C1-C2-C4-C5 -110°; C2-C4-C5-O6 1°; C4-C5-C7-C8 -177°; C5-C7-C8-O9 -61°; C7-C8-O9-H21 66°; hydrogen bond O9-H···O6 2.13 Å | 0.027 |
| 4 | C1-C2-C4-C5 108°; C2-C4-C5-O6 95°; C4-C5-C7-C8 159°; C5-C7-C8-O9 62°; C7-C8-O9-H21 -57°; hydrogen bond O9-H···O6 2.04 Å | 0.039 |
| 5 | C1-C2-C4-C5 14°; C2-C4-C5-O6 -99°; C4-C5-C7-C8 -169°; C5-C7-C8-O9 -63°; C7-C8-O9-H21 63°; hydrogen bond O9-H···O6 2.09 Å | 0.042 |

**C=C(C)CC(=O)C[C@H](O)c1ccc(C#N)cc1**

| conformer | shape | ΔE (eV) |
| --- | --- | --- |
| 1 | C1-C2-C4-C5 -106°; C2-C4-C5-O6 -92°; C4-C5-C7-C8 -165°; C5-C7-C8-O9 -62°; C7-C8-O9-H28 61°; hydrogen bond O9-H···O6 2.04 Å | 0.000 |
| 2 | C1-C2-C4-C5 105°; C2-C4-C5-O6 89°; C4-C5-C7-C8 176°; C5-C7-C8-O9 -59°; C7-C8-O9-H28 65°; hydrogen bond O9-H···O6 2.10 Å | 0.021 |
| 3 | C1-C2-C4-C5 -113°; C2-C4-C5-O6 8°; C4-C5-C7-C8 -168°; C5-C7-C8-O9 -63°; C7-C8-O9-H28 61°; hydrogen bond O9-H···O6 2.05 Å | 0.037 |
| 4 | C1-C2-C4-C5 -112°; C2-C4-C5-O6 5°; C4-C5-C7-C8 119°; C5-C7-C8-O9 66°; C7-C8-O9-H28 -36°; hydrogen bond O9-H···O6 1.97 Å | 0.052 |
| 5 | C1-C2-C4-C5 -115°; C2-C4-C5-O6 -123°; C4-C5-C7-C8 118°; C5-C7-C8-O9 65°; C7-C8-O9-H28 -35°; hydrogen bond O9-H···O6 1.97 Å | 0.058 |

**C=C(C)CC(=O)CCO**

| conformer | shape | ΔE (eV) |
| --- | --- | --- |
| 1 | C1-C2-C4-C5 -110°; C2-C4-C5-O6 -95°; C4-C5-C7-C8 -170°; C5-C7-C8-O9 -64°; C7-C8-O9-H21 65°; hydrogen bond O9-H···O6 2.15 Å | 0.000 |
| 2 | C1-C2-C4-C5 -118°; C2-C4-C5-O6 -122°; C4-C5-C7-C8 175°; C5-C7-C8-O9 63°; C7-C8-O9-H21 -67°; hydrogen bond O9-H···O6 2.15 Å | 0.006 |
| 3 | C1-C2-C4-C5 -110°; C2-C4-C5-O6 -94°; C4-C5-C7-C8 -177°; C5-C7-C8-O9 62°; C7-C8-O9-H21 -68°; hydrogen bond O9-H···O6 2.18 Å | 0.009 |
| 4 | C1-C2-C4-C5 -113°; C2-C4-C5-O6 8°; C4-C5-C7-C8 -171°; C5-C7-C8-O9 -64°; C7-C8-O9-H21 65°; hydrogen bond O9-H···O6 2.14 Å | 0.026 |
| 5 | C1-C2-C4-C5 10°; C2-C4-C5-O6 -98°; C4-C5-C7-C8 -175°; C5-C7-C8-O9 60°; C7-C8-O9-H21 -69°; hydrogen bond O9-H···O6 2.18 Å | 0.049 |